# Conformers, computed (gas phase, atoms numbered as in the SMILES, hydrogens last, ±0.4 kJ/mol)

## N#C[C@@](O)(Cc1ccco1)OC(F)(F)F

conformer  shape                                                                                            relative energy (kJ/mol)
1          C2-C3-O4-H16 161°; C2-C3-C5-C6 179°; C3-C5-C6-C7 -117°; C2-C3-O11-C12 79°; C3-O11-C12-F13 -163°  0.00
2          C2-C3-O4-H16 161°; C2-C3-C5-C6 178°; C3-C5-C6-C7 -115°; C2-C3-O11-C12 45°; C3-O11-C12-F13 39°    5.19
3          C2-C3-O4-H16 -53°; C2-C3-C5-C6 56°; C3-C5-C6-C7 90°; C2-C3-O11-C12 44°; C3-O11-C12-F13 -81°      6.49
4          C2-C3-O4-H16 103°; C2-C3-C5-C6 -66°; C3-C5-C6-C7 108°; C2-C3-O11-C12 78°; C3-O11-C12-F13 -39°    7.18
5          C2-C3-O4-H16 -49°; C2-C3-C5-C6 -56°; C3-C5-C6-C7 -83°; C2-C3-O11-C12 47°; C3-O11-C12-F13 157°    7.77

## N#C[C@@](O)(Cc1cccs1)OC(F)(F)F

conformer  shape                                                                                          relative energy (kJ/mol)
1          C2-C3-O4-H16 162°; C2-C3-C5-C6 -170°; C3-C5-C6-C7 93°; C2-C3-O11-C12 80°; C3-O11-C12-F13 78°   0.00
2          C2-C3-O4-H16 164°; C2-C3-C5-C6 -174°; C3-C5-C6-C7 -84°; C2-C3-O11-C12 79°; C3-O11-C12-F13 79°  1.96
3          C2-C3-O4-H16 -54°; C2-C3-C5-C6 57°; C3-C5-C6-C7 -90°; C2-C3-O11-C12 44°; C3-O11-C12-F13 40°    5.07
4          C2-C3-O4-H16 -50°; C2-C3-C5-C6 -60°; C3-C5-C6-C7 92°; C2-C3-O11-C12 47°; C3-O11-C12-F13 156°   6.63
5          C2-C3-O4-H16 -53°; C2-C3-C5-C6 62°; C3-C5-C6-C7 -87°; C2-C3-O11-C12 159°; C3-O11-C12-F13 46°   9.87

## N#C[C@@](O)(Cc1ccncc1)C(F)(F)F

conformer  shape                                                                     relative energy (kJ/mol)
1          C2-C3-O4-H16 -52°; C2-C3-C5-C6 -57°; C3-C5-C6-C7 -83°; C2-C3-C12-F13 65°  0.00
2          C2-C3-O4-H16 -58°; C2-C3-C5-C6 61°; C3-C5-C6-C7 100°; C2-C3-C12-F13 -50°  3.45
3          C2-C3-O4-H16 -57°; C2-C3-C5-C6 179°; C3-C5-C6-C7 74°; C2-C3-C12-F13 -62°  7.44
4          C2-C3-O4-H16 179°; C2-C3-C5-C6 -63°; C3-C5-C6-C7 86°; C2-C3-C12-F13 56°   10.06
5          C2-C3-O4-H16 61°; C2-C3-C5-C6 59°; C3-C5-C6-C7 101°; C2-C3-C12-F13 -175°  14.07

## N#C[C@@](O)(Cc1ccncc1)C(F)F

conformer  shape                                                                     relative energy (kJ/mol)
1          C2-C3-O4-H15 -65°; C2-C3-C5-C6 64°; C3-C5-C6-C7 98°; C2-C3-C12-F13 68°    0.00
2          C2-C3-O4-H15 70°; C2-C3-C5-C6 -66°; C3-C5-C6-C7 88°; C2-C3-C12-F13 -177°  0.22
3          C2-C3-O4-H15 -60°; C2-C3-C5-C6 175°; C3-C5-C6-C7 78°; C2-C3-C12-F13 -58°  0.26
4          C2-C3-O4-H15 -63°; C2-C3-C5-C6 -58°; C3-C5-C6-C7 95°; C2-C3-C12-F13 69°   3.67

## N#C[C@@](O)(Cc1ccncc1)Oc1ccccc1

conformer  shape                                                                                          relative energy (kJ/mol)
1          C2-C3-O4-H19 -55°; C2-C3-C5-C6 59°; C3-C5-C6-C7 -93°; C2-C3-O12-C13 61°; C3-O12-C13-C14 88°    0.00
2          C2-C3-O4-H19 -52°; C2-C3-C5-C6 -57°; C3-C5-C6-C7 96°; C2-C3-O12-C13 66°; C3-O12-C13-C14 90°    1.44
3          C2-C3-O4-H19 -58°; C2-C3-C5-C6 -178°; C3-C5-C6-C7 -90°; C2-C3-O12-C13 68°; C3-O12-C13-C14 90°  1.48

## N#C[C@@](O)(Cc1ccncc1)c1ccc(N)cc1

conformer  shape                                                                                           relative energy (kJ/mol)
1          C2-C3-O4-H19 -69°; C2-C3-C5-C6 64°; C3-C5-C6-C7 91°; C2-C3-C12-C13 -22°; C14-C15-N16-H28 25°    0.00
2          C2-C3-O4-H19 -70°; C2-C3-C5-C6 63°; C3-C5-C6-C7 89°; C2-C3-C12-C13 -20°; C14-C15-N16-H28 -25°   0.02
3          C2-C3-O4-H19 -71°; C2-C3-C5-C6 177°; C3-C5-C6-C7 82°; C2-C3-C12-C13 154°; C14-C15-N16-H28 158°  2.17
4          C2-C3-O4-H19 -68°; C2-C3-C5-C6 -56°; C3-C5-C6-C7 96°; C2-C3-C12-C13 165°; C14-C15-N16-H28 -26°  5.89
5          C2-C3-O4-H19 62°; C2-C3-C5-C6 64°; C3-C5-C6-C7 90°; C2-C3-C12-C13 -26°; C14-C15-N16-H28 156°    6.31